# Geometry and vibrations, computed (isolated molecules, Å, at the energy minimum)

## CSc1nc2ccc(N(C)C)cc2[nH]1, C10H13N3S

27
C10H13N3S
C -0.9374 0.2499 -1.5328
C 0.0627 -0.6695 -1.2153
H -2.6954 1.7033 2.4675
H 1.9522 -3.1872 -3.8456
H -0.4293 3.4301 3.2160
H 2.3816 -4.8875 -3.5152
C -1.2405 1.2336 -0.6120
H 0.9187 2.5906 2.4483
H 0.7689 -4.2628 -3.0743
C 0.4154 0.4120 0.9639
H -1.4452 0.2043 -2.4853
C -0.1364 2.5161 2.7036
H -1.9799 1.9785 -0.8661
H -2.5304 3.4627 2.2933
H 2.2925 -1.8242 0.7360
N 0.5694 -1.7360 -1.9522
C 1.4956 -2.2455 -1.1869
C 1.8232 -4.0229 -3.1659
C -2.3512 2.5073 1.8030
H -0.2729 1.6761 3.4006
H -2.9430 2.4759 0.8949
N -0.9319 2.3891 1.5029
C 0.7183 -0.5610 0.0138
N 1.6406 -1.5889 0.0111
H 0.9337 0.4447 1.9095
C -0.5847 1.3283 0.6396
S 2.5054 -3.6170 -1.5522

Harmonic vibrations (cm^-1): 41, 53, 83, 124, 133, 159, 186, 205, 262, 286, 298, 311, 344, 388, 409, 428, 450, 456, 522, 539, 641, 653, 688, 738, 749, 765, 825, 836, 848, 932, 961, 977, 989, 993, 1006, 1080, 1122, 1142, 1150, 1176, 1184, 1237, 1254, 1287, 1308, 1359, 1363, 1376, 1417, 1446, 1463, 1476, 1480, 1492, 1495, 1504, 1507, 1511, 1524, 1552, 1628, 1676, 2952, 2969, 3066, 3083, 3091, 3130, 3158, 3166, 3172, 3197, 3213, 3217, 3675
Zero-point energy: 578 kJ/mol
Entropy at 298.15 K (vibrations below 60 cm^-1 counted as 60): 485.1 J/(mol K)
Rotational constants (GHz): 2.082, 0.274, 0.247

## CSc1ccc([S@@](C)=O)s1, C6H8OS3

18
C6H8OS3
C -1.2749 1.0642 -0.2684
C 2.6906 -0.9299 -1.9761
H 3.7192 -1.0088 -2.3199
C 0.9041 0.3132 -0.4341
H 0.3755 2.2416 -1.2058
H 2.3768 -1.8583 -1.5010
H -3.4220 -1.0310 3.2834
O 2.8593 1.6589 -1.4990
S 2.6505 0.3956 -0.7613
H -2.5161 0.4666 2.9759
S -2.8322 -0.8892 1.0044
S 0.1265 -0.9866 0.3735
C -1.3913 -0.1537 0.3477
H -1.6580 -1.0926 3.1066
H -2.1142 1.7321 -0.3882
C 0.0459 1.3392 -0.7137
C -2.5656 -0.5990 2.7703
H 2.0258 -0.6622 -2.7942

Harmonic vibrations (cm^-1): 33, 51, 69, 117, 146, 165, 230, 234, 259, 288, 347, 361, 438, 502, 548, 575, 668, 696, 721, 744, 835, 917, 946, 972, 977, 985, 999, 1027, 1089, 1123, 1225, 1324, 1331, 1354, 1450, 1455, 1468, 1472, 1489, 1549, 3041, 3051, 3149, 3149, 3152, 3161, 3218, 3231
Zero-point energy: 337 kJ/mol
Entropy at 298.15 K (vibrations below 60 cm^-1 counted as 60): 453.1 J/(mol K)
Rotational constants (GHz): 2.477, 0.423, 0.397

## NCNC(N)=S, C2H7N3S

13
C2H7N3S
S -2.0464 2.3320 -0.0351
N 0.6240 -1.5262 -0.1715
H 1.4288 -2.0803 0.0897
H 1.5797 0.2187 0.3811
C -1.0129 1.0541 0.2057
H -1.6876 0.5414 2.0137
N -0.9625 0.3374 1.3509
H -0.5918 -0.6022 1.2986
C 1.0306 -0.1601 -0.4844
N -0.1270 0.6596 -0.7517
H -0.1097 1.2634 -1.5539
H 0.1992 -1.9584 -0.9818
H 1.6755 -0.0793 -1.3612

Harmonic vibrations (cm^-1): 85, 182, 256, 288, 349, 430, 519, 558, 601, 647, 682, 818, 876, 964, 1052, 1088, 1159, 1245, 1309, 1358, 1413, 1476, 1528, 1545, 1638, 1650, 3025, 3069, 3499, 3505, 3596, 3651, 3693
Zero-point energy: 286 kJ/mol
Entropy at 298.15 K (vibrations below 60 cm^-1 counted as 60): 341.5 J/(mol K)
Rotational constants (GHz): 7.442, 1.589, 1.383

## OCc1nc(OCC/C=C/c2ncno2)ncc1N[C@@H]1C[C@@H]1Cl, C14H16ClN5O3

39
C14H16ClN5O3
H 1.0815 -3.0496 -0.9456
H -1.2534 -2.5128 2.1089
H 2.0491 0.0554 -3.8029
C -3.2844 -0.2547 2.3583
H -0.3090 -4.6354 0.0596
C -0.1875 3.9380 -0.0357
H -2.3515 2.3753 -0.7667
N 1.7322 0.6397 -1.9328
H -0.5174 2.5788 1.6773
H 0.9198 -2.1710 -2.9537
H 1.7562 4.6470 -0.6028
C 1.8391 -1.5782 -2.8482
C -2.5936 1.1331 0.9858
N -4.1956 -0.3029 1.4295
O -3.7351 0.6319 0.4971
H 1.1480 -0.4580 1.6458
C 1.6723 -0.6551 -1.6717
C -1.9366 2.1666 0.2100
O 1.5906 2.7678 -1.2469
H -0.2998 4.8583 0.5458
C 0.6859 -2.9311 1.0515
H 1.2406 -2.7504 1.9625
C 1.3100 3.7290 -0.2295
H -0.1704 -4.8153 1.8700
N -2.2556 0.6189 2.1358
H 2.6542 -2.2782 -2.6361
C -0.8838 2.8354 0.6912
O 2.0987 -0.8839 -4.0334
N 1.3637 -2.5217 -0.1351
H -3.3631 -0.8716 3.2373
C -0.1775 -4.1534 1.0179
C 1.5743 1.4702 -0.9001
Cl -1.6986 -2.1642 -0.1999
C 1.4375 -1.1453 -0.3782
H -0.6504 4.1074 -1.0085
C -0.8161 -2.8034 1.1669
N 1.4076 1.1272 0.3600
C 1.3247 -0.1867 0.6141
H 1.7931 3.4428 0.7026

Harmonic vibrations (cm^-1): 18, 27, 37, 49, 61, 64, 78, 104, 111, 120, 127, 162, 182, 205, 216, 252, 298, 301, 329, 340, 358, 378, 386, 412, 427, 455, 484, 504, 525, 555, 588, 620, 644, 646, 664, 698, 730, 767, 795, 798, 806, 822, 834, 869, 885, 922, 925, 926, 950, 973, 976, 980, 1005, 1024, 1032, 1035, 1051, 1074, 1091, 1115, 1122, 1130, 1134, 1171, 1194, 1196, 1211, 1230, 1253, 1262, 1274, 1284, 1296, 1314, 1324, 1333, 1341, 1349, 1366, 1386, 1399, 1407, 1452, 1460, 1472, 1480, 1487, 1506, 1511, 1512, 1536, 1606, 1630, 1652, 1709, 2970, 3022, 3025, 3077, 3092, 3138, 3145, 3158, 3181, 3193, 3194, 3200, 3241, 3262, 3591, 3684
Zero-point energy: 795 kJ/mol
Entropy at 298.15 K (vibrations below 60 cm^-1 counted as 60): 635.7 J/(mol K)
Rotational constants (GHz): 0.265, 0.241, 0.150